Relaxed molecules: calculated positions (nm); atoms in the order of the SMILES, hydrogens last

18
C4H8ClNO4
O -0.0981 0.2639 0.2511
N -0.0724 0.1495 0.2191
O -0.0943 0.0507 0.2886
C -0.0070 0.1294 0.0859
C -0.0136 -0.0148 0.0401
O 0.0670 -0.0995 0.1189
C 0.0385 -0.0245 -0.1026
O -0.0438 0.0596 -0.1807
C 0.0331 -0.1682 -0.1499
Cl 0.0878 -0.1768 -0.3199
H -0.0574 0.1967 0.0174
H 0.0962 0.1612 0.0996
H -0.1180 -0.0476 0.0408
H 0.0304 -0.0963 0.2079
H 0.1426 0.0095 -0.1049
H -0.0209 0.0448 -0.2730
H -0.0689 -0.2059 -0.1475
H 0.0985 -0.2314 -0.0909

Bonds of each atom but hydrogen, with their lengths:
O1: N2 0.1215
N2: O1 0.1215, O3 0.1228, C4 0.1497
O3: N2 0.1228
C4: N2 0.1497, C5 0.1514, H11 0.1085, H12 0.1089
C5: C4 0.1514, O6 0.1410, C7 0.1522, H13 0.1094
O6: C5 0.1410, H14 0.0963
C7: C5 0.1522, O8 0.1412, C9 0.1514, H15 0.1095
O8: C7 0.1412, H16 0.0962
C9: C7 0.1514, Cl10 0.1788, H17 0.1088, H18 0.1084
Cl10: C9 0.1788

Double bond: O1=N2

C5 [C@H]: H13, O6, C7 anticlockwise seen from C4
C7 [C@H]: H15, O8, C9 anticlockwise seen from C5

SMILES: O=[N+]([O-])C[C@H](O)[C@H](O)CCl


22
C8H9F3OS
C 0.1952 0.2053 0.0454
C 0.0938 0.2186 -0.0398
C -0.0487 0.2044 0.0021
S -0.1290 0.0610 -0.0783
C -0.0339 -0.0653 -0.0078
C -0.0577 -0.1959 -0.0254
C 0.0326 -0.2950 0.0379
C 0.0004 -0.4398 0.0122
O 0.1272 -0.2614 0.1065
C -0.1298 0.3280 -0.0329
F -0.1306 0.3515 -0.1645
F -0.0783 0.4356 0.0270
F -0.2566 0.3170 0.0068
H 0.1785 0.1855 0.1504
H 0.2976 0.2137 0.0120
H 0.1113 0.2374 -0.1450
H -0.0566 0.1922 0.1101
H 0.0516 -0.0358 0.0521
H -0.1407 -0.2316 -0.0850
H -0.0985 -0.4630 0.0520
H -0.0026 -0.4589 -0.0951
H 0.0747 -0.5032 0.0593

Bonds of each atom but hydrogen, with their lengths:
C1: C2 0.1331, H14 0.1081, H15 0.1080
C2: C1 0.1331, C3 0.1492, H16 0.1083
C3: C2 0.1492, S4 0.1830, C10 0.1519, H17 0.1090
S4: C3 0.1830, C5 0.1731
C5: S4 0.1731, C6 0.1339, H18 0.1085
C6: C5 0.1339, C7 0.1483, H19 0.1082
C7: C6 0.1483, C8 0.1505, O9 0.1216
C8: C7 0.1505, H20 0.1091, H21 0.1090, H22 0.1084
O9: C7 0.1216
C10: C3 0.1519, F11 0.1337, F12 0.1335, F13 0.1333
F11: C10 0.1337
F12: C10 0.1335
F13: C10 0.1333

Double bonds: C1=C2, C5=C6, C7=O9

C3 [C@H]: H17, S4, C10 anticlockwise seen from C2
C5=C6 E: S4 and C7 on opposite sides

SMILES: C=C[C@H](S/C=C/C(C)=O)C(F)(F)F


25
C10H14O
C -0.2519 0.3465 -0.1867
C -0.1848 0.2403 -0.1119
C -0.1299 0.1529 -0.0494
C -0.0608 0.0462 0.0230
C 0.0869 0.0808 0.0455
C 0.1591 -0.0306 0.1205
C 0.1455 -0.1631 0.0472
C 0.2144 -0.2765 0.1181
O 0.2742 -0.2665 0.2225
C -0.0017 -0.1989 0.0244
C -0.0736 -0.0876 -0.0507
H -0.3168 0.3045 -0.2633
H -0.1793 0.4111 -0.2355
H -0.3128 0.4076 -0.1205
H -0.1079 0.0351 0.1213
H 0.0943 0.1747 0.1003
H 0.1338 0.0968 -0.0519
H 0.1169 -0.0415 0.2207
H 0.2644 -0.0058 0.1340
H 0.1930 -0.1556 -0.0515
H 0.2058 -0.3748 0.0679
H -0.0497 -0.2143 0.1215
H -0.0099 -0.2929 -0.0306
H -0.1789 -0.1122 -0.0639
H -0.0304 -0.0764 -0.1506

Bonds of each atom but hydrogen, with their lengths:
C1: C2 0.1462, H12 0.1088, H13 0.1087, H14 0.1087
C2: C1 0.1462, C3 0.1207
C3: C2 0.1207, C4 0.1463
C4: C3 0.1463, C5 0.1534, C11 0.1533, H15 0.1096
C5: C4 0.1534, C6 0.1525, H16 0.1090, H17 0.1093
C6: C5 0.1525, C7 0.1520, H18 0.1093, H19 0.1090
C7: C6 0.1520, C8 0.1504, C10 0.1532, H20 0.1098
C8: C7 0.1504, O9 0.1207, H21 0.1107
O9: C8 0.1207
C10: C7 0.1532, C11 0.1523, H22 0.1094, H23 0.1092
C11: C4 0.1533, C10 0.1523, H24 0.1089, H25 0.1094

Double bond: C8=O9
Triple bond: C2#C3

C7 [C@@H]: H20, C8, C10 clockwise seen from C6

SMILES: CC#C[C@@H]1CC[C@@H](C=O)CC1


23
C8H12O2Si
C 0.0030 -0.2322 0.2108
C -0.0325 -0.1098 0.2571
O -0.1062 -0.0429 0.1653
C -0.1189 -0.1249 0.0550
Si -0.2088 -0.0594 -0.0932
O -0.1155 0.0380 -0.1849
C -0.0469 0.1512 -0.1318
C 0.1012 0.1333 -0.1430
C 0.1900 0.2094 -0.0487
C 0.1748 0.0604 -0.0345
C -0.0531 -0.2418 0.0799
H 0.0610 -0.3059 0.2633
H -0.0143 -0.0582 0.3497
H -0.2458 -0.1735 -0.1779
H -0.3274 0.0134 -0.0440
H -0.0733 0.1675 -0.0266
H -0.0796 0.2387 -0.1883
H 0.1373 0.1198 -0.2440
H 0.2832 0.2480 -0.0870
H 0.1422 0.2717 0.0255
H 0.2581 -0.0019 -0.0631
H 0.1170 0.0236 0.0490
H -0.0455 -0.3249 0.0118

Bonds of each atom but hydrogen, with their lengths:
C1: C2 0.1356, C11 0.1427, H12 0.1075
C2: C1 0.1356, O3 0.1354, H13 0.1076
O3: C2 0.1354, C4 0.1380
C4: O3 0.1380, Si5 0.1853, C11 0.1364
Si5: C4 0.1853, O6 0.1631, H14 0.1468, H15 0.1476
O6: Si5 0.1631, C7 0.1426
C7: O6 0.1426, C8 0.1496, H16 0.1097, H17 0.1092
C8: C7 0.1496, C9 0.1502, C10 0.1500, H18 0.1081
C9: C8 0.1502, C10 0.1504, H19 0.1079, H20 0.1080
C10: C8 0.1500, C9 0.1504, H21 0.1079, H22 0.1080
C11: C1 0.1427, C4 0.1364, H23 0.1077

Aromatic bonds: C1:C2, C1:C11, C2:O3, O3:C4, C4:C11

SMILES: c1coc([SiH2]OCC2CC2)c1


11
C4H4FNO
N 0.0019 -0.2614 0.2166
C 0.0310 -0.1833 0.1362
C 0.0640 -0.0800 0.0356
O 0.1671 -0.0862 -0.0258
C -0.0382 0.0300 0.0225
C -0.0157 0.1149 -0.1001
F -0.0509 0.0415 -0.2121
H -0.1381 -0.0135 0.0215
H -0.0315 0.0910 0.1131
H -0.0785 0.2038 -0.0973
H 0.0887 0.1434 -0.1101

Bonds of each atom but hydrogen, with their lengths:
N1: C2 0.1158
C2: N1 0.1158, C3 0.1479
C3: C2 0.1479, O4 0.1202, C5 0.1507
O4: C3 0.1202
C5: C3 0.1507, C6 0.1508, H8 0.1090, H9 0.1094
C6: C5 0.1508, F7 0.1385, H10 0.1089, H11 0.1087
F7: C6 0.1385

Double bond: C3=O4
Triple bond: N1#C2

SMILES: N#CC(=O)CCF


14
C4H4BrNO3S
C 0.1412 -0.1432 -0.1167
S 0.0348 -0.0050 -0.1374
O 0.1123 0.1095 -0.1740
O -0.0781 -0.0434 -0.2162
C -0.0249 0.0241 0.0265
C -0.1161 0.1255 0.0653
C -0.1273 0.1031 0.1984
Br -0.2255 0.1881 0.3293
O -0.0517 -0.0004 0.2380
N 0.0143 -0.0509 0.1261
H 0.2219 -0.1164 -0.0492
H 0.0837 -0.2271 -0.0787
H 0.1792 -0.1641 -0.2164
H -0.1638 0.2003 0.0051

Bonds of each atom but hydrogen, with their lengths:
C1: S2 0.1756, H11 0.1086, H12 0.1086, H13 0.1087
S2: C1 0.1756, O3 0.1430, O4 0.1429, C5 0.1768
O3: S2 0.1430
O4: S2 0.1429
C5: S2 0.1768, C6 0.1418, N10 0.1307
C6: C5 0.1418, C7 0.1354, H14 0.1072
C7: C6 0.1354, Br8 0.1844, O9 0.1341
Br8: C7 0.1844
O9: C7 0.1341, N10 0.1394
N10: C5 0.1307, O9 0.1394

Double bonds: S2=O3, S2=O4
Aromatic bonds: C5:C6, C5:N10, C6:C7, C7:O9, O9:N10

SMILES: CS(=O)(=O)c1cc(Br)on1